**Calculated conformers (gas phase, atoms numbered as in the SMILES, hydrogens last, from a machine-learned potential, ±0.004 eV)**

CCc1cnc2[nH]cnc2c1NCc1ccnnc1

conformer: shape, relative energy (eV)
1: C1-C2-C3-C4 103°; C10-C11-N12-C13 27°; C11-N12-C13-C14 59°; N12-C13-C14-C15 -140°, 0.000
2: C1-C2-C3-C4 102°; C10-C11-N12-C13 32°; C11-N12-C13-C14 71°; N12-C13-C14-C15 82°, 0.018
3: C1-C2-C3-C4 102°; C10-C11-N12-C13 21°; C11-N12-C13-C14 85°; N12-C13-C14-C15 120°, 0.027
4: C1-C2-C3-C4 110°; C10-C11-N12-C13 139°; C11-N12-C13-C14 -48°; N12-C13-C14-C15 -29°, 0.038
5: C1-C2-C3-C4 -101°; C10-C11-N12-C13 29°; C11-N12-C13-C14 -160°; N12-C13-C14-C15 40°, 0.050

CC(=O)[C@@H](Br)CCCC#N

1: C1-C2-C4-Br5 78°; C2-C4-C6-C7 63°; C4-C6-C7-C8 64°; C6-C7-C8-C9 -74°, 0.000
2: C1-C2-C4-Br5 79°; C2-C4-C6-C7 -176°; C4-C6-C7-C8 -51°; C6-C7-C8-C9 -52°, 0.016
3: C1-C2-C4-Br5 76°; C2-C4-C6-C7 68°; C4-C6-C7-C8 178°; C6-C7-C8-C9 -62°, 0.027
4: C1-C2-C4-Br5 77°; C2-C4-C6-C7 179°; C4-C6-C7-C8 -176°; C6-C7-C8-C9 64°, 0.035
5: C1-C2-C4-Br5 49°; C2-C4-C6-C7 -67°; C4-C6-C7-C8 173°; C6-C7-C8-C9 59°, 0.042

N[C@@H](C(=O)NCc1ccncc1)C1CC1

1: H16-N1-C2-C3 77°; N1-C2-C3-O4 -159°; C2-C3-N5-C6 172°; C3-N5-C6-C7 -91°; N5-C6-C7-C8 -116°, 0.000
2: H16-N1-C2-C3 78°; N1-C2-C3-O4 -158°; C2-C3-N5-C6 180°; C3-N5-C6-C7 90°; N5-C6-C7-C8 -69°, 0.011
3: H16-N1-C2-C3 78°; N1-C2-C3-O4 -158°; C2-C3-N5-C6 173°; C3-N5-C6-C7 -76°; N5-C6-C7-C8 143°, 0.051
4: H16-N1-C2-C3 -175°; N1-C2-C3-O4 -162°; C2-C3-N5-C6 167°; C3-N5-C6-C7 -85°; N5-C6-C7-C8 -102°, 0.065
5: H16-N1-C2-C3 164°; N1-C2-C3-O4 162°; C2-C3-N5-C6 180°; C3-N5-C6-C7 -91°; N5-C6-C7-C8 69°; hydrogen bond N5-H···N1 2.13 Å, 0.069